Calculated effects of one substituent (gas phase, 298.15 K, from a machine-learned potential, ±0.02 eV)

Bond dissociation enthalpy:

| substituent | molecule | product | bond dissociation enthalpy (eV) |
| --- | --- | --- | --- |
| cyano | CC(CC#N)OP(=O)(O)O | C[CH]OP(=O)(O)O + [CH2]C#N | 3.648 |
| cyclopropyl | CC(CC1CC1)OP(=O)(O)O | C[CH]OP(=O)(O)O + [CH2]C1CC1 | 3.795 |
| acetyl | CC(=O)CC(C)OP(=O)(O)O | [CH2]C(C)=O + C[CH]OP(=O)(O)O | 3.835 |
| carboxy | CC(CC(=O)O)OP(=O)(O)O | C[CH]OP(=O)(O)O + [CH2]C(=O)O | 3.896 |
| methoxycarbonyl | COC(=O)CC(C)OP(=O)(O)O | [CH2]C(=O)OC + C[CH]OP(=O)(O)O | 3.924 |
| H | CC(C)OP(=O)(O)O | [CH3] + C[CH]OP(=O)(O)O | 3.928 |
| trifluoromethyl | CC(CC(F)(F)F)OP(=O)(O)O | C[CH]OP(=O)(O)O + [CH2]C(F)(F)F | 3.957 |
| aminomethyl | CC(CCN)OP(=O)(O)O | C[CH]OP(=O)(O)O + [CH2]CN | 4.207 |

| substituent | molecule | product | bond dissociation enthalpy (eV) |
| --- | --- | --- | --- |
| ethynyl | C#Cc1cccc(NC(=O)COC(C)=O)c1 | C#Cc1cccc(NC(=O)[CH]OC(C)=O)c1 + [H] | 4.005 |
| trifluoromethyl | CC(=O)OCC(=O)Nc1cccc(C(F)(F)F)c1 | CC(=O)O[CH]C(=O)Nc1cccc(C(F)(F)F)c1 + [H] | 4.006 |
| bromo | CC(=O)OCC(=O)Nc1cccc(Br)c1 | CC(=O)O[CH]C(=O)Nc1cccc(Br)c1 + [H] | 4.007 |
| mercapto | CC(=O)OCC(=O)Nc1cccc(S)c1 | CC(=O)O[CH]C(=O)Nc1cccc(S)c1 + [H] | 4.007 |
| vinyl | C=Cc1cccc(NC(=O)COC(C)=O)c1 | C=Cc1cccc(NC(=O)[CH]OC(C)=O)c1 + [H] | 4.008 |
| carboxy | CC(=O)OCC(=O)Nc1cccc(C(=O)O)c1 | CC(=O)O[CH]C(=O)Nc1cccc(C(=O)O)c1 + [H] | 4.020 |
| cyclopropyl | CC(=O)OCC(=O)Nc1cccc(C2CC2)c1 | CC(=O)O[CH]C(=O)Nc1cccc(C2CC2)c1 + [H] | 4.052 |
| tert-butyl | CC(=O)OCC(=O)Nc1cccc(C(C)(C)C)c1 | CC(=O)O[CH]C(=O)Nc1cccc(C(C)(C)C)c1 + [H] | 4.082 |

Proton affinity:

| substituent | molecule | product | proton affinity (eV) |
| --- | --- | --- | --- |
| cyanomethyl | C#CCC(CC#N)CC=O | C#CCC(CC#N)CC=[OH+] | 8.315 |
| difluoromethyl | C#CCC(CC=O)C(F)F | C#CCC(CC=[OH+])C(F)F | 8.335 |
| H | C#CCCCC=O | C#CCCCC=[OH+] | 8.397 |
| trifluoromethoxy | C#CCC(CC=O)OC(F)(F)F | C#CCC(CC=[OH+])OC(F)(F)F | 8.405 |
| methyl | C#CCC(C)CC=O | C#CCC(C)CC=[OH+] | 8.499 |
| cyclopropyl | C#CCC(CC=O)C1CC1 | C#CCC(CC=[OH+])C1CC1 | 8.619 |
| hydroxy | C#CCC(O)CC=O | C#CCC(O)CC=[OH+] | 8.653 |